**Electron affinities of radicals (calculated, gas phase, 298.15 K, ±0.5 kcal/mol)**

radical,anion,electron affinity (kcal/mol)
C1CNC2[N]CCC2C1,C1CNC2[N-]CCC2C1,19.7
C1C[N]C2NCCC2C1,C1C[N-]C2NCCC2C1,25.3
N#C[CH]CCBr,N#C[CH-]CCBr,44.9